Calculated conformers of COc1cc(/N=C/c2ccccn2)ccc1S(C)(=O)=O (gas phase, atoms numbered as in the SMILES, hydrogens last, from a machine-learned potential, ±0.4 kJ/mol)

conformer	shape	ΔE (kJ/mol)
1	C1-O2-C3-C4 -6°; C4-C5-N6-C7 -137°; N6-C7-C8-C9 2°; C15-C16-S17-C18 -119°	0.00
2	C1-O2-C3-C4 -5°; C4-C5-N6-C7 139°; N6-C7-C8-C9 0°; C15-C16-S17-C18 -119°	0.02
3	C1-O2-C3-C4 -7°; C4-C5-N6-C7 -46°; N6-C7-C8-C9 0°; C15-C16-S17-C18 -120°	1.13
4	C1-O2-C3-C4 -77°; C4-C5-N6-C7 -46°; N6-C7-C8-C9 0°; C15-C16-S17-C18 -119°	3.96